(AlP)6 clusters by shape (machine-learned potential, ±0.4 kcal/mol), calculated

shape	neighbours per atom	length × width × height (Å)	energy above the lowest (kcal/mol)
puckered ring	2.0	7.0 × 6.1 × 2.6	114.5
six-sided drum	3.0	5.0 × 4.3 × 2.7	0.0
bent sheet	2.7	8.9 × 3.0 × 2.9	98.2
block of 2 × 2 × 3 atoms	3.3	4.7 × 3.1 × 2.8	27.9

Lowest (Å):
Al (1.92, -0.01, 0.19); P (1.24, 2.15, -0.20); Al (-0.97, 1.67, 0.21); P (-2.52, -0.00, -0.18); Al (-0.98, -1.68, 0.21); P (1.23, -2.18, -0.20); P (2.50, -0.01, 2.48); Al (0.97, 1.66, 2.10); P (-1.24, 2.16, 2.51); Al (-1.93, -0.00, 2.11); P (-1.25, -2.17, 2.51); Al (0.96, -1.68, 2.10)

(BaO)24 clusters by shape (machine-learned potential, ±1.7 kJ/mol)

shape,neighbours per atom,length × width × height (Å),energy above the lowest of the shapes tried (kJ/mol)
stack of 6 rings of 8 atoms,3.7,13.1 × 6.4 × 6.4,477
stack of 4 rings of 12 atoms,3.5,9.8 × 9.8 × 7.8,885
block of 3 × 4 × 4 atoms,4.3,8.2 × 8.2 × 5.6,0
block of 2 × 4 × 6 atoms,4.2,13.2 × 8.0 × 2.8,11
stack of 8 rings of 6 atoms,3.8,18.4 × 5.3 × 4.6,248

Lowest (Å):
Ba 0.335 0.388 0.402
O 0.300 0.460 2.830
Ba 0.199 0.270 5.655
O 0.402 0.566 8.029
O 0.298 2.816 0.465
Ba 0.077 2.984 2.988
O 0.213 2.854 5.738
Ba 0.205 2.940 8.322
Ba 0.198 5.647 0.273
O 0.214 5.734 2.855
Ba 0.081 5.603 5.603
O 0.311 5.767 8.126
O 0.401 8.021 0.564
Ba 0.206 8.318 2.939
O 0.312 8.126 5.764
Ba 0.353 8.195 8.192
O 2.857 0.406 0.416
Ba 2.861 0.194 3.032
O 2.864 0.275 5.713
Ba 2.866 0.234 8.354
Ba 2.857 3.021 0.196
O 2.862 2.910 2.915
Ba 2.864 2.945 5.641
O 2.869 2.877 8.311
O 2.861 5.703 0.276
Ba 2.865 5.636 2.946
O 2.870 5.671 5.672
Ba 2.872 5.559 8.387
Ba 2.865 8.346 0.232
O 2.869 8.306 2.874
Ba 2.873 8.387 5.556
O 2.875 8.174 8.171
Ba 5.380 0.387 0.395
O 5.421 0.455 2.822
Ba 5.528 0.267 5.649
O 5.331 0.560 8.024
O 5.418 2.815 0.460
Ba 5.646 2.979 2.983
O 5.516 2.848 5.733
Ba 5.531 2.935 8.317
Ba 5.525 5.639 0.264
O 5.517 5.727 2.848
Ba 5.654 5.596 5.598
O 5.433 5.762 8.122
O 5.329 8.014 0.557
Ba 5.533 8.309 2.931
O 5.433 8.120 5.759
Ba 5.398 8.189 8.187

(CdSe)3 clusters by shape (±1.7 kJ/mol)

| shape | neighbours per atom | length × width × height (Å) | energy above the lowest (kJ/mol) |
| --- | --- | --- | --- |
| flat ring | 2.0 | 4.8 × 4.6 × 0.0 | 0 |
| chain | 1.7 | 8.8 × 3.4 × 0.2 | 244 |

Lowest (Å):
6
Cd3Se3
Cd      1.832      0.006     -0.005
Se      1.406      2.430     -0.032
Cd     -0.913      1.607     -0.021
Se     -2.797      0.022     -0.006
Cd     -0.921     -1.572      0.010
Se      1.391     -2.415      0.020

(LiBr)12 clusters by shape (±0.4 kcal/mol)

| shape | neighbours per atom | length × width × height (Å) | energy above the lowest of the shapes tried (kcal/mol) |
| --- | --- | --- | --- |
| block of 2 × 3 × 4 atoms | 3.8 | 7.9 × 5.5 × 3.0 | 0.0 |
| stack of 2 rings of 12 atoms | 3.0 | 9.0 × 8.9 × 3.1 | 26.1 |
| stack of 4 rings of 6 atoms | 3.5 | 7.9 × 5.4 × 4.8 | 2.1 |
| hollow cage | 3.0 | 6.8 × 6.8 × 6.8 | 1.2 |
| stack of 3 rings of 8 atoms | 3.3 | 6.3 × 6.3 × 5.3 | 15.3 |

Lowest (Å):
24
Li12Br12
Li      0.299      0.160      0.197
Br     -0.221     -0.241      2.549
Li      0.183      0.001      5.107
Br     -0.165     -0.034      7.629
Br     -0.281      2.528     -0.140
Li      0.017      2.520      2.468
Br     -0.190      2.513      4.996
Li      0.111      2.507      7.538
Li      0.291      4.896      0.213
Br     -0.231      5.282      2.567
Li      0.175      5.025      5.122
Br     -0.174      5.045      7.642
Br      2.672     -0.005     -0.072
Li      2.327      0.013      2.450
Br      2.732     -0.240      5.008
Li      2.207      0.143      7.362
Li      2.388      2.532      0.034
Br      2.692      2.526      2.576
Li      2.491      2.518      5.108
Br      2.779      2.511      7.720
Br      2.664      5.071     -0.055
Li      2.318      5.038      2.466
Br      2.724      5.276      5.024
Li      2.199      4.878      7.376